Isomers of C14H26N6O2S2, calculated (isolated molecules, 298.15 K, from a machine-learned potential, ±0.3 kcal/mol)

isomer: enthalpy above the lowest of these (kcal/mol)
- O=S(=O)(N[C@@H]1CCCCN1)[C@H]1CNCS[C@@H]1CCCc1nnc[nH]1: 0.0
- O=S(=O)(N[C@@H]1CCCCN1)[C@@H]1CNCS[C@H]1CCCc1nnc[nH]1: 1.0
- O=S(=O)(N[C@@H]1CCCCN1)[C@H]1CNCS[C@H]1CCCc1nnc[nH]1: 5.1
- O=S(=O)(N[C@@H]1CCCCN1)[C@@H]1CNCS[C@@H]1CCCc1nnc[nH]1: 6.2